Heats of reaction, calculated (gas phase, 298.15 K, machine-learned potential, ±0.8 kcal/mol):

{"reaction": "CC(=O)CCc1cccc(F)c1 + O[N+](=O)[O-] (nitric acid) ⇌ CC(=O)CCc1cc(F)ccc1[N+](=O)[O-] + O (water)", "type": "nitration of the aromatic ring with nitric acid", "reaction_enthalpy_kcal_per_mol": -28.6, "gibbs_energy_of_reaction_kcal_per_mol": -26.9}
{"reaction": "CC(=O)CCc1cccc(F)c1 + C#N (hydrogen cyanide) ⇌ CC(O)(C#N)CCc1cccc(F)c1", "type": "addition of hydrogen cyanide to the carbonyl group", "reaction_enthalpy_kcal_per_mol": -11.1, "gibbs_energy_of_reaction_kcal_per_mol": 1.0}
{"reaction": "CC(=O)CCc1cccc(O)c1 + ClCl (chlorine) ⇌ CC(=O)CCc1cc(O)ccc1Cl + Cl (hydrogen chloride)", "type": "chlorination of the aromatic ring", "reaction_enthalpy_kcal_per_mol": -30.0, "gibbs_energy_of_reaction_kcal_per_mol": -29.4}
{"reaction": "CC(=O)CCc1cccc(O)c1 + O[N+](=O)[O-] (nitric acid) ⇌ CC(=O)CCc1cc(O)cc([N+](=O)[O-])c1 + O (water)", "type": "nitration of the aromatic ring with nitric acid", "reaction_enthalpy_kcal_per_mol": -30.9, "gibbs_energy_of_reaction_kcal_per_mol": -29.3}
{"reaction": "CC(=O)CCc1cccc(S)c1 + C#N (hydrogen cyanide) ⇌ CC(O)(C#N)CCc1cccc(S)c1", "type": "addition of hydrogen cyanide to the carbonyl group", "reaction_enthalpy_kcal_per_mol": -11.4, "gibbs_energy_of_reaction_kcal_per_mol": 0.7}
{"reaction": "CC(=O)CCc1cccc(S)c1 + O (water) ⇌ CC(O)(O)CCc1cccc(S)c1", "type": "hydration of the carbonyl group", "reaction_enthalpy_kcal_per_mol": -5.1, "gibbs_energy_of_reaction_kcal_per_mol": 7.1}
{"reaction": "CC(=O)CCc1cccc([N+](=O)[O-])c1 + C (methane) ⇌ CC (ethane) + O=CCCc1cccc([N+](=O)[O-])c1", "type": "exchange of groups with methane", "reaction_enthalpy_kcal_per_mol": 10.5, "gibbs_energy_of_reaction_kcal_per_mol": 9.7}
{"reaction": "CC(=O)CCc1cccc([N+](=O)[O-])c1 + O[N+](=O)[O-] (nitric acid) ⇌ CC(=O)CCc1cc([N+](=O)[O-])cc([N+](=O)[O-])c1 + O (water)", "type": "nitration of the aromatic ring with nitric acid", "reaction_enthalpy_kcal_per_mol": -27.7, "gibbs_energy_of_reaction_kcal_per_mol": -26.2}